## Calculated reaction energies (gas phase, 298.15 K, from a machine-learned potential, ±0.7 kcal/mol)

reaction: type, reaction enthalpy (kcal/mol), Gibbs energy of reaction (kcal/mol)
CC(OS(C)(=O)=O)C(=O)OCCl + Cl -> COC(=O)C(C)OS(C)(=O)=O + ClCl: reverse of the chlorination of a saturated carbon, 27.9, 27.1
CC + COC(=O)COS(C)(=O)=O -> COC(=O)C(C)OS(C)(=O)=O + C: reverse of the exchange of groups with methane, -6.8, -5.6
COC(=O)C(C)N + CS(=O)(=O)O -> COC(=O)C(C)OS(C)(=O)=O + N: reverse of the exchange of methylsulfonyloxy for amino, -0.4, 1.9
CC(OS(C)(=O)=O)C(=O)O + CO -> COC(=O)C(C)OS(C)(=O)=O + O: reverse of the hydrolysis of the C(=O)-O bond, -5.5, -4.3
CCC(N)C(=O)OCC(=O)O + O -> CCC(N)C(=O)OCC=O + OO: reverse of the oxidation of the C(=O)-H group with hydrogen peroxide, 87.1, 85.7
CC(Cl)C(N)C(=O)OCC=O + Cl -> CCC(N)C(=O)OCC=O + ClCl: reverse of the chlorination of a saturated carbon, 30.1, 29.2
CCC(C)N + O=CCOC=O -> CCC(N)C(=O)OCC=O + C: reverse of the exchange of groups with methane, -10.0, -7.7
CCC(N)C(=O)OCC=NC + O -> CCC(N)C(=O)OCC=O + CN: reverse of the imine formation with methylamine, 4.8, 4.4
O=Cc1ccc2cc[nH]c2c1 + [H][H] -> OCc1ccc2cc[nH]c2c1: reverse of the loss of hydrogen from the alcohol, -12.3, -4.1
CO + Cc1ccc2cc[nH]c2c1 -> OCc1ccc2cc[nH]c2c1 + C: reverse of the exchange of groups with methane, -5.0, -2.7
O=[N+]([O-])c1cc2ccc(CO)cc2[nH]1 + O -> OCc1ccc2cc[nH]c2c1 + O[N+](=O)[O-]: reverse of the nitration of the aromatic ring with nitric acid, 29.8, 28.5
OC(Cl)c1ccc2cc[nH]c2c1 + Cl -> OCc1ccc2cc[nH]c2c1 + ClCl: reverse of the chlorination of a saturated carbon, 33.5, 32.6